**Isomers (calculated, gas phase, 298.15 K)**

**C8H10FNO2 (±2 kJ/mol)**

| isomer | relative enthalpy (kJ/mol) |
| --- | --- |
| O=C1NC(=O)[C@H](C2CCC2)[C@H]1F | 13.4 |
| C=C/C=C(\NC(C)=O)C(=O)CF | 89.1 |
| OC[C@H](F)N(O)c1ccccc1 | 183.3 |
| CC(C)c1oc(F)cc1C(N)=O | 11.9 |
| C=C/C=C(/CF)C(=O)NC(C)=O | 46.8 |
| C#C[C@@H]1CC[C@](F)([N+](=O)[O-])CC1 | 389.4 |
| CC(C)c1ccc(F)n1C(=O)O | 0.0 |

**C19H21BrN4 (±1.4 kJ/mol)**

| isomer | relative enthalpy (kJ/mol) |
| --- | --- |
| Brc1ccccc1/C=N\c1cnc(CN[C@]23CCC[C@@H]2CC3)cn1 | 123.2 |
| Brc1ccccc1/C=N/c1cnc(CN[C@]23CCC[C@@H]2CC3)cn1 | 98.8 |
| Brc1ccccc1/C=N\c1cnc(CN[C@]23CCC[C@H]2CC3)cn1 | 22.7 |
| Brc1ccccc1/C=N/c1cnc(CN[C@]23CCC[C@H]2CC3)cn1 | 0.0 |

**C15H20O4S (±1.3 kJ/mol)**

| isomer | relative enthalpy (kJ/mol) |
| --- | --- |
| Cc1oc(S(=O)(=O)[C@H]2C[C@H]3CCC[C@H]3O2)c2c1CCC2 | 5.1 |
| Cc1oc(S(=O)(=O)[C@H]2C[C@@H]3CCC[C@@H]3O2)c2c1CCC2 | 0.0 |
| Cc1oc(S(=O)(=O)[C@H]2C[C@@H]3CCC[C@H]3O2)c2c1CCC2 | 52.5 |
| Cc1oc(S(=O)(=O)[C@H]2C[C@H]3CCC[C@@H]3O2)c2c1CCC2 | 50.7 |

**C13H11Cl (±3 kJ/mol)**

| isomer | relative enthalpy (kJ/mol) |
| --- | --- |
| CC#C[C@H]1[C@H]2[C@H](c3ccc(Cl)cc3)[C@@H]12 | 386.5 |
| C=C(Cl)c1ccccc1C#CC1CC1 | 311.9 |
| ClC(c1ccccc1)c1ccccc1 | 26.0 |
| Cc1ccc(-c2ccc(Cl)cc2)cc1 | 0.0 |
| ClCc1cccc(-c2ccccc2)c1 | 9.1 |

**C9H13NO (±0.9 kJ/mol)**

| isomer | relative enthalpy (kJ/mol) |
| --- | --- |
| C=C(/C=C/C1CC1)NC(C)=O | 0.0 |
| C=C(/C=C\C1CC1)NC(C)=O | 4.5 |

**C8H9ClSi (±0.8 kJ/mol)**

| isomer | relative enthalpy (kJ/mol) |
| --- | --- |
| [SiH3]/C=C\c1ccc(Cl)cc1 | 9.5 |
| [SiH3]/C=C/c1ccc(Cl)cc1 | 0.0 |

**C6H11NO (±1.5 kJ/mol)**

| isomer | relative enthalpy (kJ/mol) |
| --- | --- |
| CC(=O)C/C=C/CN | 32.7 |
| NCC/C=C/[C@H]1CO1 | 151.9 |
| CC(=O)CC/C=C\N | 0.0 |
| CN(C)C/C=C/C=O | 91.6 |

**C9H8BClO2 (±2 kJ/mol)**

| isomer | relative enthalpy (kJ/mol) |
| --- | --- |
| OB(O)C1=C[C@H]1c1ccc(Cl)cc1 | 85.9 |
| OB(O)C=C=Cc1ccc(Cl)cc1 | 0.0 |
| OB(O)[C@H]1C=C1c1ccc(Cl)cc1 | 92.0 |